# Geometry and vibrations (calculated, isolated molecules, Å, at the energy minimum)

## NCc1cnccc1S, C6H8N2S

Frequencies (harmonic, cm-1): 111, 143, 194, 224, 290, 336, 355, 429, 468, 484, 547, 627, 704, 754, 819, 843, 861, 949, 969, 995, 1006, 1051, 1085, 1124, 1172, 1219, 1235, 1264, 1295, 1345, 1423, 1450, 1507, 1516, 1594, 1626, 1654, 2600, 3013, 3062, 3150, 3174, 3200, 3502, 3591
Zero-point energy: 84.3 kcal/mol
Entropy at 298.15 K (vibrations below 60 cm^-1 counted as 60): 373.8 J/(mol K)
Rotational constants (GHz): 1.995, 1.294, 0.825

17
NCc1cnccc1S C6H8N2S
C -0.678 -0.327 -1.443
H -0.788 1.933 0.867
H 2.968 -0.821 -0.589
H -2.049 0.762 2.510
H -1.719 -0.204 -1.721
C 1.108 0.013 0.103
S 1.826 0.624 1.587
H 1.995 -1.634 -2.714
C 1.374 -1.114 -1.997
H 0.683 0.563 2.295
H -2.134 1.093 0.098
N -1.388 0.259 1.933
N 0.088 -0.970 -2.325
C 1.923 -0.653 -0.809
C -0.242 0.197 -0.228
H -1.765 -0.667 1.780
C -1.201 0.946 0.650

## N#COB(O)C#Cc1cc2c(nc1C(=O)CCl)SCC2, C12H8BClN2O3S

Frequencies (harmonic, cm-1): 4, 16, 28, 41, 63, 69, 96, 101, 106, 121, 176, 180, 216, 234, 240, 280, 302, 336, 403, 413, 424, 455, 475, 501, 511, 550, 562, 597, 598, 601, 640, 649, 665, 706, 719, 761, 775, 804, 820, 866, 931, 941, 956, 989, 1008, 1013, 1078, 1145, 1158, 1183, 1188, 1206, 1225, 1245, 1293, 1303, 1318, 1331, 1363, 1417, 1432, 1445, 1459, 1478, 1496, 1567, 1635, 1776, 2255, 2324, 3042, 3074, 3099, 3111, 3146, 3153, 3191, 3864
Zero-point energy: 117.1 kcal/mol
Entropy at 298.15 K (vibrations below 60 cm^-1 counted as 60): 604.8 J/(mol K)
Rotational constants (GHz): 0.283, 0.182, 0.111

28
N#COB(O)C#Cc1cc2c(nc1C(=O)CCl)SCC2 C12H8BClN2O3S
H 1.213 3.327 3.107
C -3.238 0.925 -3.800
O 1.261 -2.431 -1.429
S 1.426 1.020 3.725
C -1.148 -0.598 -2.671
N -3.672 1.803 -3.180
H 2.132 -3.090 1.479
Cl 3.265 -4.185 -0.268
C 0.874 0.489 2.151
H 0.213 2.938 4.518
O -1.363 -1.810 -4.891
C -0.177 1.270 1.639
H -0.651 -2.348 -4.537
H -1.493 1.928 3.164
B -1.744 -0.848 -4.040
O -2.785 -0.041 -4.525
C 0.529 2.597 3.536
C -0.666 0.947 0.396
C 2.587 -2.775 0.545
C 1.555 -2.069 -0.316
C -0.624 -0.446 -1.587
C -0.648 2.323 2.596
N 1.400 -0.556 1.538
C -0.107 -0.145 -0.297
H -0.975 3.231 2.092
H -1.472 1.504 -0.063
H 3.392 -2.087 0.790
C 0.915 -0.872 0.327

## COC[C@@H](C=O)/C=C\CC(=O)O, C8H12O4

Frequencies (harmonic, cm-1): 38, 40, 48, 76, 88, 103, 145, 153, 220, 232, 253, 312, 352, 404, 451, 513, 517, 564, 641, 663, 706, 749, 849, 902, 922, 954, 997, 1000, 1040, 1060, 1126, 1148, 1164, 1173, 1189, 1230, 1236, 1246, 1286, 1300, 1307, 1319, 1402, 1410, 1427, 1443, 1467, 1482, 1498, 1511, 1524, 1713, 1778, 1820, 2930, 2998, 3004, 3030, 3047, 3049, 3063, 3139, 3140, 3144, 3182, 3774
Zero-point energy: 122.5 kcal/mol
Entropy at 298.15 K (vibrations below 60 cm^-1 counted as 60): 487.8 J/(mol K)
Rotational constants (GHz): 1.529, 0.566, 0.463

24
COC[C@@H](C=O)/C=C\CC(=O)O C8H12O4
H 1.432 1.895 3.126
H -2.011 -0.065 -0.895
H 1.673 -0.490 0.735
H 0.280 -2.459 -2.864
C 1.516 1.533 1.300
H -2.689 -0.302 1.921
H 3.078 0.494 0.363
H -1.523 0.917 2.483
O -1.689 -2.481 -2.468
C 0.567 -0.006 -1.683
H 0.480 -1.755 -0.451
H 1.893 1.587 -1.551
O 1.714 1.151 2.580
O 1.055 2.603 1.008
C 1.488 0.719 -1.047
H -2.486 1.221 1.021
C -0.562 -2.120 -2.234
C -0.180 -1.185 -1.113
C -1.967 0.456 1.605
C -1.394 -0.754 -0.307
H -2.011 -1.621 -0.053
H 0.270 0.310 -2.677
O -0.919 -0.121 0.860
C 1.986 0.472 0.339

## C#CCC1=C[C@@H](c2ccc(N)cc2)C1, C13H13N

Frequencies (harmonic, cm-1): 24, 36, 69, 102, 108, 208, 219, 263, 291, 305, 323, 376, 392, 414, 423, 470, 539, 552, 644, 646, 649, 652, 705, 738, 757, 829, 833, 843, 857, 917, 934, 948, 951, 958, 974, 994, 1019, 1034, 1091, 1105, 1142, 1164, 1190, 1197, 1216, 1227, 1237, 1264, 1302, 1306, 1351, 1370, 1379, 1468, 1470, 1479, 1558, 1632, 1656, 1674, 1688, 2179, 3029, 3044, 3055, 3060, 3101, 3163, 3164, 3179, 3181, 3201, 3463, 3564, 3665
Zero-point energy: 139.0 kcal/mol
Entropy at 298.15 K (vibrations below 60 cm^-1 counted as 60): 474.9 J/(mol K)
Rotational constants (GHz): 1.907, 0.292, 0.272

27
C#CCC1=C[C@@H](c2ccc(N)cc2)C1 C13H13N
H -2.819 3.485 0.400
H 3.670 -3.138 -1.931
C 2.544 -2.053 0.931
C -3.755 2.171 -0.938
C 0.852 -0.637 -0.739
H 1.367 -1.266 2.533
H -1.979 3.270 -1.115
C -1.759 0.376 0.458
C -0.450 0.275 1.221
C 2.745 -2.111 -0.448
C -2.545 2.736 -0.347
C -1.675 1.701 0.285
C -4.744 1.679 -1.420
N 3.821 -2.825 -0.986
H 3.203 -2.605 1.590
H 0.498 2.111 0.357
C -0.343 1.829 0.991
C 0.644 -0.571 0.640
H 2.027 -1.422 -2.351
H -2.490 -0.365 0.167
H -5.618 1.255 -1.848
C 1.884 -1.390 -1.278
H 4.139 -3.582 -0.404
H -0.335 2.435 1.899
H -0.581 0.030 2.277
H 0.189 -0.093 -1.402
C 1.508 -1.294 1.459